Bonds broken and formed, computed (gas phase, 298.15 K, bond dissociation enthalpies in kJ/mol, machine-learned potential, ±2 kJ/mol):

O=CC1=NOCC1 + ClCl → O=CCl + ClC1=NOCC1; broken C-C in O=CC1=NOCC1 416.2, Cl-Cl in ClCl 242.0; formed C-Cl in O=CCl 347.1, C-Cl in ClC1=NOCC1 399.5; ΔH 658.2 - 746.6 = -88.4 kJ/mol